Bond strengths of COCOC(=O)NCCN (computed, isolated molecules, 298.15 K, ±0.5 kcal/mol)

{"bond": "N-H", "radicals_formed": "COCOC(=O)[N]CCN + [H] (hydrogen atom)", "bond_dissociation_enthalpy_kcal_per_mol": 108.4}
{"bond": "C-N", "radicals_formed": "COCO[C]=O + [NH]CCN", "bond_dissociation_enthalpy_kcal_per_mol": 100.6}
{"bond": "N-H", "radicals_formed": "COCOC(=O)NCC[NH] + [H] (hydrogen atom)", "bond_dissociation_enthalpy_kcal_per_mol": 99.2}
{"bond": "C-N", "radicals_formed": "COCOC([NH])=O + [CH2]CN", "bond_dissociation_enthalpy_kcal_per_mol": 98.0}
{"bond": "C-H", "radicals_formed": "CO[CH]OC(=O)NCCN + [H] (hydrogen atom)", "bond_dissociation_enthalpy_kcal_per_mol": 97.6}
{"bond": "C-H", "radicals_formed": "[CH2]OCOC(=O)NCCN + [H] (hydrogen atom)", "bond_dissociation_enthalpy_kcal_per_mol": 97.3}
{"bond": "C-O", "radicals_formed": "COC[O] + NCCN[C]=O", "bond_dissociation_enthalpy_kcal_per_mol": 95.3}
{"bond": "C-H", "radicals_formed": "COCOC(=O)N[CH]CN + [H] (hydrogen atom)", "bond_dissociation_enthalpy_kcal_per_mol": 92.8}
{"bond": "C-H", "radicals_formed": "COCOC(=O)NC[CH]N + [H] (hydrogen atom)", "bond_dissociation_enthalpy_kcal_per_mol": 92.5}
{"bond": "C-O", "radicals_formed": "[CH2]OC + NCCNC([O])=O", "bond_dissociation_enthalpy_kcal_per_mol": 88.6}
{"bond": "C-O", "radicals_formed": "C[O] (methoxy radical) + [CH2]OC(=O)NCCN", "bond_dissociation_enthalpy_kcal_per_mol": 88.2}
{"bond": "C-N", "radicals_formed": "[CH2]CNC(=O)OCOC + [NH2] (amino radical)", "bond_dissociation_enthalpy_kcal_per_mol": 87.1}
{"bond": "C-O", "radicals_formed": "[CH3] (methyl radical) + NCCNC(=O)OC[O]", "bond_dissociation_enthalpy_kcal_per_mol": 81.5}
{"bond": "C-C", "radicals_formed": "[CH2]NC(=O)OCOC + [CH2]N", "bond_dissociation_enthalpy_kcal_per_mol": 77.0}